Calculated positions (Å), a relaxed molecule. Atoms in the order of the SMILES, hydrogens last

26
C10H14ClN
C -3.263 -1.257 -0.451
C -2.311 -0.437 -0.892
C -1.137 0.006 -0.072
C -1.146 1.537 0.098
C -0.856 2.230 -1.157
N -0.603 2.738 -2.165
C 0.163 -0.502 -0.702
C 1.439 -0.064 0.021
C 1.434 -0.471 1.465
C 1.567 0.379 2.482
C 2.679 -0.572 -0.706
Cl 2.789 -2.360 -0.717
H -3.239 -1.653 0.556
H -4.086 -1.556 -1.084
H -2.355 -0.058 -1.910
H -1.235 -0.413 0.932
H -0.404 1.841 0.835
H -2.120 1.864 0.458
H 0.214 -0.160 -1.741
H 0.124 -1.592 -0.730
H 1.524 1.028 -0.029
H 1.316 -1.531 1.660
H 1.564 0.036 3.507
H 1.695 1.442 2.316
H 2.669 -0.259 -1.747
H 3.584 -0.216 -0.224

Bonds of each atom but hydrogen, with their lengths:
C1: C2 1.332, H13 1.082, H14 1.080
C2: C1 1.332, C3 1.499, H15 1.087
C3: C2 1.499, C4 1.540, C7 1.531, H16 1.092
C4: C3 1.540, C5 1.463, H17 1.089, H18 1.089
C5: C4 1.463, N6 1.157
N6: C5 1.157
C7: C3 1.531, C8 1.531, H19 1.095, H20 1.091
C8: C7 1.531, C9 1.500, C11 1.525, H21 1.096
C9: C8 1.500, C10 1.332, H22 1.084
C10: C9 1.332, H23 1.081, H24 1.083
C11: C8 1.525, Cl12 1.791, H25 1.087, H26 1.085
Cl12: C11 1.791

Double bonds: C1=C2, C9=C10
Triple bond: C5#N6

C3 [C@H]: H16, C4, C7 anticlockwise seen from C2
C8 [C@@H]: H21, C9, C11 clockwise seen from C7

SMILES: C=C[C@H](CC#N)C[C@@H](C=C)CCl